# Computed enthalpies of isomers (gas phase, 298.15 K)

## C5H3BrN2O2 (±0.02 eV)

| isomer | enthalpy above the lowest of these (eV) |
| --- | --- |
| O=C(O)c1cnc(Br)cn1 | 0.145 |
| O=C(O)c1cnc(Br)nc1 | 0.000 |
| O=C(O)c1ncc(Br)cn1 | 0.181 |
| O=[N+]([O-])c1ccnc(Br)c1 | 3.215 |
| O=[N+]([O-])c1ncccc1Br | 3.428 |
| O=[N+]([O-])c1cc(Br)ccn1 | 3.236 |

## C10H16 (±0.009 eV)

| isomer | enthalpy above the lowest of these (eV) |
| --- | --- |
| C/C=C(\C1CCC1)C1CC1 | 0.026 |
| C/C=C(/C1CCC1)C1CC1 | 0.000 |

## C20H23NO (±0.014 eV)

| isomer | enthalpy above the lowest of these (eV) |
| --- | --- |
| Cc1nccc2c1C[C@H](CCO/C=C\c1ccccc1)CC2 | 0.000 |
| Cc1nccc2c1C[C@H](CCO/C=C/c1ccccc1)CC2 | 0.093 |

## C19H25N3O2 (±0.015 eV)

| isomer | enthalpy above the lowest of these (eV) |
| --- | --- |
| CC(C)[C@@]1(C(=O)Oc2ccc3nnccc3c2)CC[C@@H](CN)CC1 | 0.000 |
| CC(C)[C@@]1(C(=O)Oc2ccc3nnccc3c2)CC[C@H](CN)CC1 | 0.045 |

## C16H18F3NO2S (±0.014 eV)

| isomer | enthalpy above the lowest of these (eV) |
| --- | --- |
| O/N=C\c1ccc(SC2CCCCC2)c(/C=C/OC(F)(F)F)c1 | 0.125 |
| O/N=C/c1ccc(SC2CCCCC2)c(/C=C\OC(F)(F)F)c1 | 0.000 |
| O/N=C/c1ccc(SC2CCCCC2)c(/C=C/OC(F)(F)F)c1 | 0.042 |
| O/N=C\c1ccc(SC2CCCCC2)c(/C=C\OC(F)(F)F)c1 | 0.100 |

## C13H24S (±0.01 eV)

| isomer | enthalpy above the lowest of these (eV) |
| --- | --- |
| CC(C)(C)[C@H]1CCC[C@H]2SCCC[C@@H]21 | 0.065 |
| CC(C)(C)[C@H]1CCC[C@H]2SCCC[C@H]21 | 0.000 |
| CC(C)(C)[C@H]1CCC[C@@H]2SCCC[C@H]12 | 0.070 |
| CC(C)(C)[C@H]1CCC[C@@H]2SCCC[C@@H]12 | 0.197 |